Computed reaction enthalpies from bond strengths (isolated molecules, 298.15 K, bond dissociation enthalpies in kJ/mol, from a machine-learned potential, ±2 kJ/mol):

CN(C)C1CCC(N)C1 + ammonia, N → NC1CCC(N)C1 + dimethylamine, CNC: ΔH 27.2 kJ/mol
  broken: C-N in CN(C)C1CCC(N)C1 320.3, N-H in ammonia, N 448.6
  formed: C-N in NC1CCC(N)C1 349.1, N-H in dimethylamine, CNC 392.6